# Bonds broken and formed, calculated (isolated molecules, 298.15 K, bond dissociation enthalpies in kJ/mol, ±2 kJ/mol)

OCc1c[nH]c(S)n1 + chloromethane, CCl → methanethiol, CS + OCc1c[nH]c(Cl)n1: ΔH 8 kJ/mol
  broken: S-C in OCc1c[nH]c(S)n1 383, C-Cl in chloromethane, CCl 350
  formed: S-C in methanethiol, CS 311, C-Cl in OCc1c[nH]c(Cl)n1 414